## Bonds broken and formed, calculated (isolated molecules, 298.15 K, bond dissociation enthalpies in kJ/mol, ±1.9 kJ/mol)

CC(O)=C[N+](=O)[O-] + hydrogen bromide, Br -> CC(Br)=C[N+](=O)[O-] + water, O: ΔH 47.3 kJ/mol
  broken: C-O in CC(O)=C[N+](=O)[O-] 492.8, Br-H in hydrogen bromide, Br 364.7
  formed: C-Br in CC(Br)=C[N+](=O)[O-] 313.8, O-H in water, O 496.4